Conformers, computed (isolated molecules, atoms numbered as in the SMILES, hydrogens last, machine-learned potential, ±0.004 eV)

O[C@H](c1ccsc1)[C@H]1CCCC[C@]23CCCCO[C@@H]2CCC[C@@H]13:

| conformer | shape | energy above the lowest (eV) |
| --- | --- | --- |
| 1 | H24-O1-C2-C3 -44°; O1-C2-C3-C4 -58°; O1-C2-C8-C9 177° | 0.000 |
| 2 | H24-O1-C2-C3 -42°; O1-C2-C3-C4 134°; O1-C2-C8-C9 -179° | 0.029 |
| 3 | H24-O1-C2-C3 -50°; O1-C2-C3-C4 -49°; O1-C2-C8-C9 59° | 0.048 |
| 4 | H24-O1-C2-C3 -49°; O1-C2-C3-C4 -56°; O1-C2-C8-C9 178° | 0.100 |

O[C@H](c1ccsc1)[C@H]1CCCC[C@@]23CCCCO[C@H]2CCC[C@@H]13:

| conformer | shape | energy above the lowest (eV) |
| --- | --- | --- |
| 1 | H24-O1-C2-C3 -47°; O1-C2-C3-C4 -57°; O1-C2-C8-C9 174°; C12 on C13 axial; C14 on C13 equatorial; O18 on C19 equatorial; C8 on C23 equatorial | 0.000 |
| 2 | H24-O1-C2-C3 -60°; O1-C2-C3-C4 165°; O1-C2-C8-C9 -69°; C12 on C13 axial; C14 on C13 equatorial; O18 on C19 equatorial; C8 on C23 equatorial | 0.007 |
| 3 | H24-O1-C2-C3 -49°; O1-C2-C3-C4 141°; O1-C2-C8-C9 173°; C12 on C13 axial; C14 on C13 equatorial; O18 on C19 equatorial; C8 on C23 equatorial | 0.027 |
| 4 | H24-O1-C2-C3 -42°; O1-C2-C3-C4 129°; O1-C2-C8-C9 -175°; C12 on C13 axial; C14 on C13 equatorial; O18 on C19 equatorial; C8 on C23 equatorial | 0.114 |

O[C@H](c1ccsc1)[C@@H]1CCCC[C@]23CCCCO[C@H]2CCC[C@@H]13:

| conformer | shape | energy above the lowest (eV) |
| --- | --- | --- |
| 1 | H24-O1-C2-C3 -58°; O1-C2-C3-C4 165°; O1-C2-C8-C9 52°; C12 on C13 equatorial; C14 on C13 axial; O18 on C19 equatorial; C8 on C23 equatorial | 0.000 |
| 2 | H24-O1-C2-C3 -57°; O1-C2-C3-C4 169°; O1-C2-C8-C9 66°; C12 on C13 equatorial; C14 on C13 axial; O18 on C19 equatorial; C8 on C23 equatorial | 0.044 |
| 3 | H24-O1-C2-C3 -41°; O1-C2-C3-C4 -66°; O1-C2-C8-C9 -54°; C12 on C13 equatorial; C14 on C13 axial; O18 on C19 equatorial; C8 on C23 equatorial | 0.057 |
| 4 | H24-O1-C2-C3 175°; O1-C2-C3-C4 176°; O1-C2-C8-C9 64°; C12 on C13 equatorial; C14 on C13 axial; O18 on C19 equatorial; C8 on C23 equatorial | 0.069 |
| 5 | H24-O1-C2-C3 -54°; O1-C2-C3-C4 -24°; O1-C2-C8-C9 68°; C12 on C13 equatorial; C14 on C13 axial; O18 on C19 equatorial; C8 on C23 equatorial | 0.078 |